Relaxed molecules: calculated positions (Å); atoms in the order of the SMILES, hydrogens last

atom,x (Å),y (Å),z (Å)
O1,1.533,1.239,0.451
C2,1.077,0.376,-0.516
C3,-0.120,-0.197,-0.405
O4,-0.617,-0.926,-1.457
C5,-1.021,-0.032,0.763
F6,-1.502,-1.296,1.123
H7,2.487,1.278,0.403
H8,1.682,0.239,-1.401
H9,-1.132,-1.647,-1.085
H10,-0.493,0.394,1.610
H11,-1.893,0.571,0.513

Bonds of each atom but hydrogen, with their lengths:
O1: C2 1.374, H7 0.956
C2: O1 1.374, C3 1.332, H8 1.081
C3: C2 1.332, O4 1.373, C5 1.484
O4: C3 1.373, H9 0.961
C5: C3 1.484, F6 1.400, H10 1.085, H11 1.089
F6: C5 1.400

Double bond: C2=C3

C2=C3 E: O1 and O4 on opposite sides

SMILES: O/C=C(/O)CF

---

atom,x (Å),y (Å),z (Å)
C1,-4.936,-0.826,-0.510
N2,-4.884,0.588,-0.795
C3,-5.907,1.059,-1.707
C4,-3.639,1.158,-0.933
C5,-2.444,0.580,-0.676
C6,-1.217,1.335,-0.776
C7,0.035,0.880,-0.537
C8,0.363,-0.463,-0.112
C9,1.607,-0.907,0.105
O10,2.699,-0.120,-0.145
C11,3.815,-0.340,0.621
C12,3.752,-0.839,1.916
C13,4.933,-1.011,2.635
C14,6.158,-0.679,2.074
C15,6.204,-0.166,0.780
C16,5.037,0.002,0.049
H17,-5.974,-1.116,-0.354
H18,-4.520,-1.430,-1.327
H19,-4.377,-1.042,0.398
H20,-5.838,2.140,-1.801
H21,-6.890,0.809,-1.312
H22,-5.810,0.616,-2.706
H23,-3.666,2.194,-1.253
H24,-2.397,-0.458,-0.381
H25,-1.322,2.370,-1.081
H26,0.864,1.562,-0.664
H27,-0.428,-1.184,0.040
H28,1.826,-1.917,0.428
H29,2.798,-1.069,2.365
H30,4.885,-1.398,3.643
H31,7.070,-0.814,2.638
H32,7.152,0.097,0.335
H33,5.052,0.392,-0.959

Bonds of each atom but hydrogen, with their lengths:
C1: N2 1.443, H17 1.089, H18 1.098, H19 1.088
N2: C1 1.443, C3 1.449, C4 1.376
C3: N2 1.449, H20 1.087, H21 1.088, H22 1.097
C4: N2 1.376, C5 1.352, H23 1.085
C5: C4 1.352, C6 1.444, H24 1.080
C6: C5 1.444, C7 1.353, H25 1.084
C7: C6 1.353, C8 1.446, H26 1.081
C8: C7 1.446, C9 1.339, H27 1.081
C9: C8 1.339, O10 1.369, H28 1.083
O10: C9 1.369, C11 1.371
C11: O10 1.371, C12 1.389, C16 1.392
C12: C11 1.389, C13 1.393, H29 1.079
C13: C12 1.393, C14 1.388, H30 1.081
C14: C13 1.388, C15 1.393, H31 1.081
C15: C14 1.393, C16 1.387, H32 1.080
C16: C11 1.392, C15 1.387, H33 1.081

Double bonds: C4=C5, C6=C7, C8=C9
Aromatic bonds: C11:C12, C11:C16, C12:C13, C13:C14, C14:C15, C15:C16

C4=C5 E: N2 and C6 on opposite sides
C6=C7 Z: C5 and C8 on the same side
C8=C9 Z: C7 and O10 on the same side

SMILES: CN(C)/C=C/C=C\C=C/Oc1ccccc1

---

atom,x (Å),y (Å),z (Å)
C1,-1.744,-0.212,-1.246
N2,-2.065,0.188,0.113
C3,-3.378,-0.299,0.493
C4,-1.067,-0.291,1.056
N5,0.224,0.314,0.878
C6,0.293,1.751,0.998
C7,1.175,-0.327,0.122
C8,2.257,0.224,-0.458
C9,3.260,-0.618,-1.170
O10,4.518,-0.670,-0.494
H11,-2.496,0.188,-1.924
H12,-1.721,-1.307,-1.361
H13,-0.773,0.185,-1.535
H14,-4.125,0.104,-0.188
H15,-3.444,-1.398,0.462
H16,-3.618,0.031,1.503
H17,-0.933,-1.382,0.987
H18,-1.437,-0.059,2.057
H19,1.260,2.039,1.412
H20,-0.495,2.087,1.665
H21,0.166,2.250,0.033
H22,1.007,-1.393,0.018
H23,2.456,1.285,-0.385
H24,2.860,-1.628,-1.309
H25,3.491,-0.215,-2.155
H26,4.328,-0.839,0.430

Bonds of each atom but hydrogen, with their lengths:
C1: N2 1.453, H11 1.089, H12 1.101, H13 1.088
N2: C1 1.453, C3 1.451, C4 1.454
C3: N2 1.451, H14 1.088, H15 1.101, H16 1.089
C4: N2 1.454, N5 1.437, H17 1.101, H18 1.092
N5: C4 1.437, C6 1.444, C7 1.374
C6: N5 1.444, H19 1.091, H20 1.086, H21 1.094
C7: N5 1.374, C8 1.346, H22 1.084
C8: C7 1.346, C9 1.491, H23 1.082
C9: C8 1.491, O10 1.429, H24 1.095, H25 1.089
O10: C9 1.429, H26 0.958

Double bond: C7=C8

C7=C8 E: N5 and C9 on opposite sides

SMILES: CN(C)CN(C)/C=C/CO

---

atom,x (Å),y (Å),z (Å)
O1,-0.716,2.675,-1.796
C2,-0.798,1.540,-1.390
C3,-1.281,1.199,0.000
C4,-0.265,0.365,0.741
C5,0.985,0.906,1.049
C6,1.950,0.150,1.700
C7,1.644,-1.156,2.039
F8,2.572,-1.893,2.666
C9,0.419,-1.727,1.754
C10,-0.535,-0.954,1.099
C11,-0.282,0.434,-2.311
N12,-0.886,-0.904,-2.072
O13,-2.103,-0.941,-1.942
O14,-0.143,-1.868,-2.045
H15,-2.222,0.656,-0.083
H16,-1.467,2.146,0.502
H17,1.204,1.932,0.780
H18,2.921,0.555,1.946
H19,0.225,-2.752,2.032
H20,-1.495,-1.389,0.855
H21,-0.522,0.703,-3.335
H22,0.792,0.323,-2.193

Bonds of each atom but hydrogen, with their lengths:
O1: C2 1.208
C2: O1 1.208, C3 1.511, C11 1.529
C3: C2 1.511, C4 1.509, H15 1.090, H16 1.088
C4: C3 1.509, C5 1.396, C10 1.393
C5: C4 1.396, C6 1.388, H17 1.083
C6: C5 1.388, C7 1.384, H18 1.080
C7: C6 1.384, F8 1.341, C9 1.381
F8: C7 1.341
C9: C7 1.381, C10 1.392, H19 1.080
C10: C4 1.393, C9 1.392, H20 1.082
C11: C2 1.529, N12 1.487, H21 1.086, H22 1.086
N12: C11 1.487, O13 1.224, O14 1.217
O13: N12 1.224
O14: N12 1.217

Double bonds: O1=C2, N12=O13
Aromatic bonds: C4:C5, C4:C10, C5:C6, C6:C7, C7:C9, C9:C10

SMILES: O=C(Cc1ccc(F)cc1)C[N+](=O)[O-]

---

atom,x (Å),y (Å),z (Å)
C1,-0.707,-2.875,0.816
N2,-0.596,-1.453,0.547
C3,-1.910,-0.839,0.446
C4,0.308,-0.801,1.473
C5,-0.213,-0.620,2.907
O6,-0.835,0.671,2.949
C7,-0.400,1.448,1.930
O8,-0.772,2.577,1.799
C9,0.608,0.663,1.102
C10,0.714,0.968,-0.373
C11,0.094,2.063,-0.973
C12,0.238,2.291,-2.337
C13,1.008,1.431,-3.113
C14,1.154,1.663,-4.520
N15,1.269,1.844,-5.659
C16,1.643,0.337,-2.518
C17,1.490,0.114,-1.162
H18,-1.277,-3.343,0.015
H19,-1.214,-3.103,1.765
H20,0.285,-3.324,0.839
H21,-2.486,-0.882,1.381
H22,-2.476,-1.361,-0.324
H23,-1.823,0.203,0.142
H24,1.222,-1.393,1.490
H25,-0.964,-1.354,3.187
H26,0.598,-0.638,3.636
H27,1.573,0.907,1.564
H28,-0.494,2.740,-0.375
H29,-0.247,3.139,-2.799
H30,2.240,-0.330,-3.122
H31,1.970,-0.743,-0.711

Bonds of each atom but hydrogen, with their lengths:
C1: N2 1.451, H18 1.089, H19 1.100, H20 1.089
N2: C1 1.451, C3 1.454, C4 1.449
C3: N2 1.454, H21 1.099, H22 1.089, H23 1.089
C4: N2 1.449, C5 1.536, C9 1.540, H24 1.089
C5: C4 1.536, O6 1.434, H25 1.087, H26 1.091
O6: C5 1.434, C7 1.353
C7: O6 1.353, O8 1.196, C9 1.522
O8: C7 1.196
C9: C4 1.540, C7 1.522, C10 1.510, H27 1.097
C10: C9 1.510, C11 1.394, C17 1.398
C11: C10 1.394, C12 1.390, H28 1.078
C12: C11 1.390, C13 1.391, H29 1.081
C13: C12 1.391, C14 1.433, C16 1.398
C14: C13 1.433, N15 1.159
N15: C14 1.159
C16: C13 1.398, C17 1.383, H30 1.080
C17: C10 1.398, C16 1.383, H31 1.081

Double bond: C7=O8
Triple bond: C14#N15
Aromatic bonds: C10:C11, C10:C17, C11:C12, C12:C13, C13:C16, C16:C17

SMILES: CN(C)[C@@H]1COC(=O)[C@@H]1c1ccc(C#N)cc1

---

atom,x (Å),y (Å),z (Å)
C1,-0.024,2.161,-0.433
Si2,0.638,1.115,0.959
C3,-0.710,0.788,2.213
C4,2.098,1.938,1.783
C5,1.205,-0.543,0.253
N6,0.125,-1.259,-0.410
C7,-0.088,-1.159,-1.735
O8,0.622,-0.523,-2.501
C9,-1.320,-1.893,-2.242
N10,-1.901,-2.797,-1.252
H11,-0.385,3.124,-0.066
H12,0.746,2.343,-1.183
H13,-0.852,1.661,-0.937
H14,-1.556,0.272,1.756
H15,-1.084,1.721,2.637
H16,-0.346,0.173,3.038
H17,2.904,2.112,1.070
H18,1.815,2.903,2.206
H19,2.494,1.324,2.593
H20,1.629,-1.183,1.031
H21,1.984,-0.378,-0.494
H22,-0.576,-1.760,0.111
H23,-2.051,-1.123,-2.490
H24,-1.033,-2.372,-3.180
H25,-1.454,-3.703,-1.291
H26,-2.882,-2.946,-1.439

Bonds of each atom but hydrogen, with their lengths:
C1: Si2 1.863, H11 1.092, H12 1.090, H13 1.091
Si2: C1 1.863, C3 1.870, C4 1.868, C5 1.889
C3: Si2 1.870, H14 1.091, H15 1.091, H16 1.091
C4: Si2 1.868, H17 1.090, H18 1.091, H19 1.091
C5: Si2 1.889, N6 1.456, H20 1.093, H21 1.092
N6: C5 1.456, C7 1.346, H22 1.007
C7: N6 1.346, O8 1.223, C9 1.521
O8: C7 1.223
C9: C7 1.521, N10 1.461, H23 1.090, H24 1.092
N10: C9 1.461, H25 1.011, H26 1.010

Double bond: C7=O8

SMILES: C[Si](C)(C)CNC(=O)CN